Electron affinities of radicals, computed (gas phase, 298.15 K, ±0.02 eV):

| radical | anion | electron affinity (eV) |
| --- | --- | --- |
| O=C[C]1Cc2ccccc2S1 | O=C[C-]1Cc2ccccc2S1 | 1.746 |
| O=C[C]1SCC1(O)NO | O=C[C-]1SCC1(O)NO | 2.259 |
| [O]C1(NO)CSC1C=O | O=CC1SCC1([O-])NO | 3.673 |
| O=C[CH]COc1cnc2ccccc2c1 | O=C[CH-]COc1cnc2ccccc2c1 | 2.726 |
| O=C[CH]N1CCC(NO)C1OC(F)(F)F | O=C[CH-]N1CCC(NO)C1OC(F)(F)F | 2.184 |
| O=CCN1CCC([N]O)C1OC(F)(F)F | O=CCN1CCC([N-]O)C1OC(F)(F)F | 1.104 |
| [O]NC1CCN(CC=O)C1OC(F)(F)F | O=CCN1CCC(N[O-])C1OC(F)(F)F | 1.118 |
| O=C[CH]OC1CCSCC1NOC=O | O=C[CH-]OC1CCSCC1NOC=O | 2.442 |
| O=CCOC1CCSCC1[N]OC=O | O=CCOC1CCSCC1[N-]OC=O | 2.059 |
| O=C[CH]Oc1n[nH]c(F)n1 | O=C[CH-]Oc1n[nH]c(F)n1 | 1.867 |
| O=CCOC1=N[N]C(F)=N1 | O=CCOc1n[n-]c(F)n1 | 3.559 |
| O=C[CH]Oc1nn[nH]n1 | O=C[CH-]Oc1nn[nH]n1 | 2.041 |
| O=CCOC1=N[N]N=N1 | O=CCOc1nn[n-]n1 | 4.012 |
| O=C[CH]Sc1cccc(C=Nc2nnsc2COC(F)(F)F)c1 | O=C[CH-]Sc1cccc(C=Nc2nnsc2COC(F)(F)F)c1 | 2.647 |
| O=C[CH]c1ccccn1 | O=C[CH-]c1ccccn1 | 2.363 |